**Computed bond lengths and angles of c1coc(-c2ccc(-c3ccco3)o2)c1 (gas phase, atoms numbered as in the SMILES, hydrogens last)**

bond	length (Å)
C1:C2	1.355
C2:O3	1.361
O3:C4	1.361
C4-C5	1.436
C5:C6	1.362
C6:C7	1.426
C7:C8	1.362
C8-C9	1.436
C9:C10	1.361
C10:C11	1.430
C11:C12	1.355
C12:O13	1.361
C8:O14	1.363
C4:C15	1.362
C15:C1	1.430
O14:C5	1.363
O13:C9	1.361

angle	value (degrees)
C2-C1-C15	106.2
C1-C2-O3	110.7
C2-O3-C4	106.6
O3-C4-C5	116.2
O3-C4-C15	110.5
C5-C4-C15	133.3
C4-C5-C6	132.9
C4-C5-O14	116.6
C6-C5-O14	110.5
C5-C6-C7	106.2
C6-C7-C8	106.2
C7-C8-C9	133.0
C7-C8-O14	110.5
C9-C8-O14	116.5